# Reaction thermochemistry (computed, isolated molecules, 298.15 K, machine-learned potential, ±3 kJ/mol)

| reaction | type | reaction enthalpy (kJ/mol) | ΔG (kJ/mol) | log10 K |
| --- | --- | --- | --- | --- |
| COCOc1cccc(C=O)c1 + ClCl -> COCOc1cccc(C=O)c1Cl + Cl | chlorination of the aromatic ring | -106 | -104 | 18.2 |
| COCOc1cccc(C=O)c1 + O -> COCOc1cccc(C(O)O)c1 | hydration of the carbonyl group | -12 | 35 | -6.2 |